Vibrations (calculated, isolated molecules, harmonic)

NC[N@@]1C[C@H]1C(F)(F)F, C4H7F3N2:

Harmonic vibrations (cm^-1): 58, 110, 178, 196, 278, 304, 354, 391, 464, 501, 535, 598, 678, 763, 806, 888, 927, 954, 990, 1042, 1108, 1128, 1148, 1170, 1184, 1195, 1265, 1294, 1331, 1401, 1408, 1449, 1517, 1526, 1676, 3056, 3106, 3124, 3175, 3223, 3523, 3610
Zero-point energy: 76.7 kcal/mol
Entropy at 298.15 K (vibrations below 60 cm^-1 counted as 60): 381.4 J/(mol K)
Rotational constants (GHz): 2.503, 1.340, 1.094

NC[N@@]1C[C@@H]1c1ccccc1, C9H12N2:

Harmonic vibrations (cm^-1): 38, 75, 117, 154, 212, 280, 336, 383, 400, 411, 486, 536, 599, 626, 710, 756, 778, 816, 861, 883, 924, 936, 943, 985, 990, 1006, 1018, 1031, 1049, 1092, 1111, 1115, 1149, 1172, 1178, 1195, 1232, 1246, 1282, 1327, 1353, 1396, 1401, 1427, 1487, 1505, 1515, 1536, 1633, 1656, 1673, 2982, 3090, 3106, 3109, 3169, 3182, 3191, 3200, 3207, 3208, 3508, 3592
Zero-point energy: 123.8 kcal/mol
Entropy at 298.15 K (vibrations below 60 cm^-1 counted as 60): 410.4 J/(mol K)
Rotational constants (GHz): 2.534, 0.587, 0.585

NC[N@@]1C[C@H]1c1ccccc1, C9H12N2:

Harmonic vibrations (cm^-1): 34, 73, 132, 183, 247, 287, 316, 380, 412, 449, 495, 515, 617, 628, 711, 743, 750, 804, 860, 868, 919, 934, 948, 989, 991, 1007, 1019, 1029, 1051, 1101, 1104, 1126, 1150, 1174, 1178, 1202, 1221, 1256, 1303, 1334, 1353, 1394, 1404, 1415, 1484, 1508, 1515, 1538, 1629, 1653, 1670, 3018, 3087, 3114, 3145, 3170, 3183, 3192, 3200, 3207, 3210, 3505, 3590
Zero-point energy: 124.0 kcal/mol
Entropy at 298.15 K (vibrations below 60 cm^-1 counted as 60): 405.8 J/(mol K)
Rotational constants (GHz): 1.966, 0.803, 0.720

N[N@@]1C[C@@H]1C(=O)O, C3H6N2O2:

Harmonic vibrations (cm^-1): 102, 171, 219, 224, 368, 466, 492, 632, 717, 756, 824, 858, 891, 979, 1015, 1091, 1124, 1138, 1178, 1239, 1256, 1346, 1370, 1428, 1492, 1661, 1850, 3143, 3210, 3247, 3460, 3545, 3614
Zero-point energy: 64.5 kcal/mol
Entropy at 298.15 K (vibrations below 60 cm^-1 counted as 60): 340.4 J/(mol K)
Rotational constants (GHz): 5.972, 1.752, 1.655

N[N@@]1C[C@H]1C(=O)O, C3H6N2O2:

Harmonic vibrations (cm^-1): 91, 232, 296, 310, 376, 456, 510, 659, 747, 760, 818, 891, 959, 988, 1010, 1094, 1122, 1152, 1181, 1272, 1301, 1334, 1378, 1498, 1501, 1655, 1824, 3130, 3214, 3237, 3280, 3475, 3556
Zero-point energy: 64.8 kcal/mol
Entropy at 298.15 K (vibrations below 60 cm^-1 counted as 60): 333.1 J/(mol K)
Rotational constants (GHz): 4.971, 2.248, 1.789

N[N@@]1C[C@@H]1CO, C3H8N2O:

Harmonic vibrations (cm^-1): 119, 183, 227, 275, 382, 479, 500, 615, 774, 794, 908, 974, 992, 1046, 1099, 1122, 1133, 1158, 1186, 1240, 1259, 1338, 1370, 1421, 1456, 1495, 1520, 1658, 3003, 3092, 3144, 3165, 3246, 3454, 3537, 3762
Zero-point energy: 75.9 kcal/mol
Entropy at 298.15 K (vibrations below 60 cm^-1 counted as 60): 329.7 J/(mol K)
Rotational constants (GHz): 7.705, 2.351, 2.295